Calculated proton affinities (gas phase, 298.15 K, ±0.02 eV):

**CC(=O)CC(C)(C)c1ccccc1**

{"ion_formed": "CC(=[OH+])CC(C)(C)c1ccccc1", "atom": "O", "proton_affinity_ev": 9.084}

**CC(=O)ON=CC(C)C**

{"ion_formed": "CC(=O)O[NH+]=CC(C)C", "atom": "N", "proton_affinity_ev": 9.233}
{"ion_formed": "CC(=O)[OH+]N=CC(C)C", "atom": "O", "proton_affinity_ev": 7.934}

**COC1CCCC(C)C1**

{"ion_formed": "C[OH+]C1CCCC(C)C1", "atom": "O", "proton_affinity_ev": 8.700}

**CC(=O)NC1C=CCOO1**

{"ion_formed": "CC(=[OH+])NC1C=CCOO1", "atom": "O", "proton_affinity_ev": 9.329}

**C=CC(O)C=CC(C)=O**

{"ion_formed": "C=CC(O)C=CC(C)=[OH+]", "atom": "O", "proton_affinity_ev": 9.279}

**CC(=O)C=C(O)c1ccc(Cl)cc1**

{"ion_formed": "CC(=[OH+])C=C(O)c1ccc(Cl)cc1", "atom": "O", "proton_affinity_ev": 9.136}

**NCc1cc(C=O)ccc1S**

{"ion_formed": "[NH3+]Cc1cc(C=O)ccc1S", "atom": "N", "proton_affinity_ev": 9.474}
{"ion_formed": "NCc1cc(C=[OH+])ccc1S", "atom": "O", "proton_affinity_ev": 9.084}

**CC(O)=CC(=O)O**

{"ion_formed": "CC(O)=CC(O)=[OH+]", "atom": "O", "proton_affinity_ev": 8.685}

**CC(=O)OC(C)OC(C)=O**

{"ion_formed": "CC(=O)OC(C)OC(C)=[OH+]", "atom": "O", "proton_affinity_ev": 9.014}

**COC(=O)c1cc(Cl)ncn1**

{"ion_formed": "COC(=O)c1cc(Cl)nc[nH+]1", "atom": "N", "proton_affinity_ev": 9.264}
{"ion_formed": "COC(=O)c1cc(Cl)[nH+]cn1", "atom": "N", "proton_affinity_ev": 8.925}
{"ion_formed": "COC(=[OH+])c1cc(Cl)ncn1", "atom": "O", "proton_affinity_ev": 8.697}

**CC(=O)CC(=O)c1cccc(Cl)c1**

{"ion_formed": "CC(=O)CC(=[OH+])c1cccc(Cl)c1", "atom": "O", "proton_affinity_ev": 9.167}

**COP(=O)(CC(O)CC#N)OC**

{"ion_formed": "COP(=[OH+])(CC(O)CC#N)OC", "atom": "O", "proton_affinity_ev": 9.270}
{"ion_formed": "COP(=O)(CC(O)CC#[NH+])OC", "atom": "N", "proton_affinity_ev": 8.364}
{"ion_formed": "COP(=O)(CC(O)CC#N)[OH+]C", "atom": "O", "proton_affinity_ev": 8.287}